## Conformers (calculated, isolated molecules, atoms numbered as in the SMILES, hydrogens last, ±0.4 kJ/mol)

### CC(C)(C)[C@@H]1CSCCS[C@]1(F)CCS(=O)(=O)c1nnsn1

| conformer | shape | energy above the lowest (kJ/mol) |
| --- | --- | --- |
| 1 | C1-C2-C5-C6 177°; S10-C11-C13-C14 54°; C11-C13-C14-S15 173°; C13-C14-S15-O16 -53°; C14-S15-C18-N19 44° | 0.0 |
| 2 | C1-C2-C5-C6 173°; S10-C11-C13-C14 77°; C11-C13-C14-S15 -98°; C13-C14-S15-O16 -29°; C14-S15-C18-N19 -132° | 11.6 |
| 3 | C1-C2-C5-C6 89°; S10-C11-C13-C14 64°; C11-C13-C14-S15 179°; C13-C14-S15-O16 -47°; C14-S15-C18-N19 34° | 14.6 |
| 4 | C1-C2-C5-C6 -33°; S10-C11-C13-C14 66°; C11-C13-C14-S15 -174°; C13-C14-S15-O16 -179°; C14-S15-C18-N19 -30° | 15.0 |
| 5 | C1-C2-C5-C6 46°; S10-C11-C13-C14 46°; C11-C13-C14-S15 171°; C13-C14-S15-O16 -42°; C14-S15-C18-N19 7° | 16.6 |

### O=C(O)OCCl

| conformer | shape | energy above the lowest (kJ/mol) |
| --- | --- | --- |
| 1 | O1-C2-O3-H7 0°; O1-C2-O4-C5 4°; C2-O4-C5-Cl6 84° | 0.0 |
| 2 | O1-C2-O3-H7 0°; O1-C2-O4-C5 0°; C2-O4-C5-Cl6 179° | 8.0 |
| 3 | O1-C2-O3-H7 -180°; O1-C2-O4-C5 0°; C2-O4-C5-Cl6 -179° | 12.8 |
| 4 | O1-C2-O3-H7 1°; O1-C2-O4-C5 -175°; C2-O4-C5-Cl6 79° | 14.3 |
| 5 | O1-C2-O3-H7 0°; O1-C2-O4-C5 180°; C2-O4-C5-Cl6 -179° | 22.8 |

### CC(C)c1cc([N+](=O)[O-])n[nH]1

| conformer | shape | energy above the lowest (kJ/mol) |
| --- | --- | --- |
| 1 | C1-C2-C4-C5 44°; C5-C6-N7-O8 -180° | 0.0 |
| 2 | C1-C2-C4-C5 -118°; C5-C6-N7-O8 1° | 0.7 |